**Calculated vibrations (isolated molecules, harmonic)**

COc1ccc(CC(OC)OC)cc1, C11H16O3

Vibrational wavenumbers, cm⁻¹: 26, 48, 59, 83, 95, 119, 160, 180, 201, 220, 266, 270, 282, 342, 364, 380, 424, 461, 512, 553, 566, 644, 652, 732, 775, 822, 841, 852, 863, 941, 962, 979, 1028, 1034, 1082, 1085, 1119, 1130, 1166, 1182, 1183, 1186, 1193, 1197, 1213, 1225, 1239, 1261, 1287, 1330, 1337, 1357, 1398, 1413, 1454, 1470, 1479, 1480, 1484, 1498, 1506, 1508, 1518, 1518, 1525, 1556, 1630, 1666, 3016, 3020, 3025, 3028, 3053, 3086, 3087, 3094, 3108, 3143, 3146, 3156, 3170, 3191, 3207, 3218
Zero-point energy: 160.6 kcal/mol
Entropy at 298.15 K (vibrations below 60 cm^-1 counted as 60): 508.1 J/(mol K)
Rotational constants (GHz): 1.804, 0.291, 0.272

C#C/C(C)=C/B(O)O, C5H7BO2

Vibrational wavenumbers, cm⁻¹: 35, 109, 129, 147, 222, 294, 313, 371, 511, 534, 546, 552, 575, 639, 644, 666, 793, 857, 893, 1011, 1025, 1045, 1068, 1182, 1323, 1397, 1414, 1434, 1492, 1499, 1658, 2151, 3047, 3105, 3119, 3189, 3463, 3852, 3898
Zero-point energy: 71.8 kcal/mol
Entropy at 298.15 K (vibrations below 60 cm^-1 counted as 60): 388.8 J/(mol K)
Rotational constants (GHz): 4.370, 1.083, 0.873

C#C/C(C)=C\C(=O)O, C6H6O2

Vibrational wavenumbers, cm⁻¹: 45, 132, 150, 195, 204, 256, 350, 411, 560, 562, 616, 636, 667, 678, 758, 809, 876, 953, 1048, 1066, 1140, 1212, 1324, 1407, 1417, 1484, 1497, 1677, 1803, 2157, 3047, 3118, 3144, 3207, 3462, 3778
Zero-point energy: 65.5 kcal/mol
Entropy at 298.15 K (vibrations below 60 cm^-1 counted as 60): 377.4 J/(mol K)
Rotational constants (GHz): 3.366, 1.509, 1.048

C#C/C(C)=C/COC, C7H10O

Vibrational wavenumbers, cm⁻¹: 30, 76, 123, 136, 160, 218, 276, 311, 389, 454, 484, 536, 579, 629, 654, 776, 887, 950, 987, 1022, 1065, 1102, 1152, 1185, 1207, 1241, 1315, 1355, 1402, 1421, 1477, 1489, 1491, 1498, 1510, 1519, 1690, 2155, 2996, 3029, 3049, 3060, 3093, 3110, 3144, 3156, 3167, 3461
Zero-point energy: 94.7 kcal/mol
Entropy at 298.15 K (vibrations below 60 cm^-1 counted as 60): 402.0 J/(mol K)
Rotational constants (GHz): 3.970, 1.021, 0.964

C#C/C(C)=C\COC, C7H10O

Vibrational wavenumbers, cm⁻¹: 32, 91, 130, 153, 180, 231, 254, 275, 383, 422, 499, 591, 596, 628, 652, 762, 864, 948, 982, 1051, 1070, 1101, 1150, 1185, 1204, 1240, 1322, 1353, 1404, 1417, 1478, 1486, 1496, 1500, 1502, 1518, 1689, 2152, 3002, 3025, 3042, 3062, 3094, 3110, 3136, 3142, 3163, 3462
Zero-point energy: 94.7 kcal/mol
Entropy at 298.15 K (vibrations below 60 cm^-1 counted as 60): 398.9 J/(mol K)
Rotational constants (GHz): 2.936, 1.301, 1.073